Bond dissociation enthalpy by substituent, computed (isolated molecules, 298.15 K, ±0.02 eV)

substituent  molecule                 product                          bond dissociation enthalpy (eV)
methoxy      COc1cccnc1OP(=O)(O)O     COc1c[c]cnc1OP(=O)(O)O + [H]     4.976
amino        Nc1cccnc1OP(=O)(O)O      Nc1c[c]cnc1OP(=O)(O)O + [H]      4.976
isopropyl    CC(C)c1cccnc1OP(=O)(O)O  CC(C)c1c[c]cnc1OP(=O)(O)O + [H]  4.982
cyclopropyl  O=P(O)(O)Oc1ncccc1C1CC1  O=P(O)(O)Oc1nc[c]cc1C1CC1 + [H]  4.986
fluoro       O=P(O)(O)Oc1ncccc1F      O=P(O)(O)Oc1nc[c]cc1F + [H]      5.001
bromo        O=P(O)(O)Oc1ncccc1Br     O=P(O)(O)Oc1nc[c]cc1Br + [H]     5.002
chloro       O=P(O)(O)Oc1ncccc1Cl     O=P(O)(O)Oc1nc[c]cc1Cl + [H]     5.003
H            O=P(O)(O)Oc1ccccn1       O=P(O)(O)Oc1cc[c]cn1 + [H]       5.005